Geometry and vibrations (calculated, gas phase, Å, at the energy minimum):

**O=C(O)C[C@@H]1N[C@H]1[SiH3], C4H9NO2Si**

Harmonic vibrations (cm^-1): 64, 102, 132, 145, 214, 242, 357, 397, 521, 565, 603, 652, 733, 760, 798, 852, 884, 915, 942, 953, 968, 981, 1020, 1055, 1097, 1160, 1198, 1234, 1274, 1288, 1327, 1369, 1451, 1472, 1483, 1828, 2239, 2268, 2272, 3047, 3125, 3131, 3142, 3366, 3517
Zero-point energy: 342 kJ/mol
Entropy at 298.15 K (vibrations below 60 cm^-1 counted as 60): 389.4 J/(mol K)
Rotational constants (GHz): 3.965, 0.836, 0.817

17
O=C(O)C[C@@H]1N[C@H]1[SiH3]
N 0.993 -0.784 0.102
C -0.804 -0.294 -2.251
H 1.049 1.380 0.249
O -0.335 -1.534 -2.076
H 0.813 1.063 -2.212
C -0.035 0.827 -1.565
Si -0.163 0.061 2.619
H -1.206 1.030 2.999
H -1.125 -0.809 0.414
H 1.800 -0.754 0.714
C 0.478 0.560 -0.171
H -0.688 1.697 -1.559
H -0.321 -1.173 3.409
O -1.751 -0.073 -2.956
H 0.358 -1.520 -1.378
H 1.178 0.635 2.864
C -0.241 -0.309 0.797

**O=C(O)C[C@@H]1N[C@@H]1c1cccs1, C8H9NO2S**

Harmonic vibrations (cm^-1): 29, 36, 40, 106, 128, 209, 261, 340, 389, 422, 478, 503, 535, 571, 622, 646, 662, 710, 742, 763, 836, 857, 867, 885, 915, 920, 942, 985, 1028, 1052, 1093, 1108, 1156, 1164, 1176, 1195, 1249, 1268, 1278, 1304, 1388, 1399, 1426, 1460, 1480, 1498, 1585, 1814, 3063, 3112, 3147, 3168, 3217, 3232, 3255, 3532, 3772
Zero-point energy: 425 kJ/mol
Entropy at 298.15 K (vibrations below 60 cm^-1 counted as 60): 440.6 J/(mol K)
Rotational constants (GHz): 1.159, 0.658, 0.530

21
O=C(O)C[C@@H]1N[C@@H]1c1cccs1
C -1.374 1.362 0.739
H 2.631 -0.595 0.882
C -3.095 -0.123 0.288
H 1.877 2.435 -0.947
H -3.166 1.149 2.027
H -4.013 -0.683 0.347
C 0.357 1.075 -1.122
O 1.281 -2.857 0.907
H 1.092 -3.713 0.503
H 0.923 -0.327 1.149
C -2.632 0.833 1.145
C 1.658 -0.586 0.387
S -2.006 -0.393 -1.007
C 1.369 -1.975 -0.108
H 0.265 1.326 -2.171
C -0.912 0.798 -0.417
N 1.370 1.802 -0.341
O 1.237 -2.296 -1.261
H 2.330 0.233 -1.535
H -0.820 2.123 1.266
C 1.627 0.411 -0.732

**O=C(O)C[C@@H]1N[C@H]1c1cccs1, C8H9NO2S**

Harmonic vibrations (cm^-1): 31, 39, 49, 84, 130, 171, 270, 324, 353, 414, 479, 514, 524, 572, 625, 638, 659, 714, 741, 762, 832, 859, 868, 880, 914, 925, 977, 1002, 1040, 1071, 1099, 1124, 1162, 1164, 1182, 1206, 1265, 1276, 1285, 1307, 1367, 1387, 1414, 1464, 1474, 1506, 1583, 1812, 3059, 3107, 3141, 3170, 3210, 3225, 3255, 3504, 3770
Zero-point energy: 425 kJ/mol
Entropy at 298.15 K (vibrations below 60 cm^-1 counted as 60): 446.1 J/(mol K)
Rotational constants (GHz): 1.957, 0.407, 0.355

21
O=C(O)C[C@@H]1N[C@H]1c1cccs1
C -0.171 0.302 -1.016
H -1.569 -4.384 -1.701
C -1.247 -3.459 -1.254
S -1.004 -2.072 -2.227
C -0.571 -1.862 0.282
C -0.981 -3.206 0.061
H 1.927 2.660 0.371
H 1.634 -0.158 -1.855
O 0.162 3.608 2.069
H -0.248 3.570 2.942
C -0.532 -1.122 -0.869
O -0.095 1.396 2.306
C 0.919 2.251 0.291
C 0.275 2.333 1.647
C 0.946 0.842 -0.217
N 1.103 0.686 -1.668
H -1.075 -3.946 0.840
H 0.380 2.899 -0.399
H -0.981 0.976 -1.270
H -0.330 -1.441 1.247
H 1.457 0.129 0.417

**O=C[C@@H]1N[C@H]1C(=O)O, C4H5NO3**

Harmonic vibrations (cm^-1): 68, 100, 170, 207, 301, 373, 441, 513, 611, 653, 772, 836, 878, 956, 1014, 1025, 1062, 1140, 1161, 1182, 1228, 1285, 1311, 1371, 1421, 1483, 1786, 1810, 2948, 3186, 3196, 3491, 3770
Zero-point energy: 250 kJ/mol
Entropy at 298.15 K (vibrations below 60 cm^-1 counted as 60): 362.8 J/(mol K)
Rotational constants (GHz): 4.634, 1.146, 1.060

13
O=C[C@@H]1N[C@H]1C(=O)O
H -1.195 -2.382 -1.999
C -0.445 -0.312 0.279
N -0.761 1.065 0.614
C 1.598 0.794 1.335
H -1.230 1.483 -0.185
H -0.456 -1.022 1.093
H 1.162 0.642 2.339
O -0.899 -2.144 -1.111
H 0.966 1.042 -0.754
C 0.612 0.749 0.225
O -1.229 -0.088 -1.957
C -0.900 -0.805 -1.047
O 2.777 0.977 1.169

**O=C[C@@H]1N[C@H]1C1CC1, C6H9NO**

Harmonic vibrations (cm^-1): 84, 118, 146, 224, 261, 314, 432, 578, 742, 761, 799, 834, 863, 870, 924, 946, 1003, 1041, 1056, 1074, 1091, 1105, 1130, 1136, 1176, 1209, 1223, 1249, 1294, 1351, 1405, 1416, 1463, 1478, 1513, 1754, 2970, 3138, 3149, 3151, 3170, 3179, 3238, 3250, 3474
Zero-point energy: 376 kJ/mol
Entropy at 298.15 K (vibrations below 60 cm^-1 counted as 60): 361.2 J/(mol K)
Rotational constants (GHz): 6.733, 1.108, 1.087

17
O=C[C@@H]1N[C@H]1C1CC1
C 0.627 -0.114 0.134
H 1.664 -0.427 0.193
N -0.240 -0.561 1.209
C -0.627 -1.280 -1.781
H 0.325 -1.043 1.904
O 1.893 0.391 2.799
C 0.036 -0.048 -1.230
C 0.199 0.837 1.212
H 1.401 2.290 2.354
C -1.454 -0.086 -1.398
H -1.882 0.510 -2.189
H -0.556 1.574 0.976
H -2.042 -0.175 -0.497
C 1.237 1.212 2.197
H 0.591 0.559 -1.932
H -0.496 -1.504 -2.828
H -0.676 -2.134 -1.122

**O=C[C@@H]1N[C@H]1[C@@H]1CO1, C5H7NO2**

Harmonic vibrations (cm^-1): 76, 102, 147, 227, 277, 358, 390, 507, 741, 822, 853, 876, 886, 940, 969, 1033, 1047, 1076, 1102, 1147, 1160, 1172, 1184, 1259, 1276, 1292, 1330, 1396, 1416, 1506, 1543, 1757, 2980, 3114, 3144, 3155, 3179, 3211, 3476
Zero-point energy: 312 kJ/mol
Entropy at 298.15 K (vibrations below 60 cm^-1 counted as 60): 362.0 J/(mol K)
Rotational constants (GHz): 5.572, 1.113, 1.064

15
O=C[C@@H]1N[C@H]1[C@@H]1CO1
H -0.970 2.649 0.141
H 0.811 -0.814 1.894
C -0.265 2.437 -0.653
H -0.885 -3.147 -0.155
H 0.262 3.287 -1.066
H 1.312 1.002 -1.195
C 0.397 -1.358 0.003
O -0.718 1.480 -1.616
O -0.869 -2.391 1.710
H 0.922 -1.596 -0.912
C -0.002 0.061 0.261
H -0.933 0.195 0.800
N 1.121 -0.529 0.968
C 0.337 1.109 -0.731
C -0.520 -2.385 0.550